## Computed conformers of C=CC(=O)OCc1ccc(Cl)cc1 (isolated molecules, atoms numbered as in the SMILES, hydrogens last, machine-learned potential, ±0.1 kcal/mol)

conformer: shape, relative energy (kcal/mol)
- 1: C1-C2-C3-O4 -1°; C2-C3-O5-C6 179°; C3-O5-C6-C7 -86°; O5-C6-C7-C8 -85°, 0.00
- 2: C1-C2-C3-O4 -177°; C2-C3-O5-C6 -177°; C3-O5-C6-C7 85°; O5-C6-C7-C8 -94°, 0.51
- 3: C1-C2-C3-O4 0°; C2-C3-O5-C6 180°; C3-O5-C6-C7 -179°; O5-C6-C7-C8 90°, 0.75
- 4: C1-C2-C3-O4 -1°; C2-C3-O5-C6 179°; C3-O5-C6-C7 -179°; O5-C6-C7-C8 -116°, 0.81
- 5: C1-C2-C3-O4 0°; C2-C3-O5-C6 -179°; C3-O5-C6-C7 176°; O5-C6-C7-C8 137°, 0.88